# Computed conformers (isolated molecules, atoms numbered as in the SMILES, hydrogens last, ±0.1 kcal/mol)

## C/C=C\c1ccc(OC)cc1

| conformer | shape | ΔE (kcal/mol) |
| --- | --- | --- |
| 1 | C2-C3-C4-C5 -144°; C6-C7-O8-C9 -179° | 0.00 |
| 2 | C2-C3-C4-C5 -143°; C6-C7-O8-C9 0° | 0.03 |

## CC/C=C/B(O)O

| conformer | shape | ΔE (kcal/mol) |
| --- | --- | --- |
| 1 | C1-C2-C3-C4 118°; C3-C4-B5-O6 0°; C4-B5-O6-H15 180°; C4-B5-O7-H16 0° | 0.00 |
| 2 | C1-C2-C3-C4 119°; C3-C4-B5-O6 -1°; C4-B5-O6-H15 0°; C4-B5-O7-H16 -180° | 0.27 |
| 3 | C1-C2-C3-C4 119°; C3-C4-B5-O6 0°; C4-B5-O6-H15 -179°; C4-B5-O7-H16 -180° | 2.63 |

## CC/C=C/C#N

| conformer | shape | ΔE (kcal/mol) |
| --- | --- | --- |
| 1 | C1-C2-C3-C4 0° | 0.00 |
| 2 | C1-C2-C3-C4 119° | 0.12 |

## CC/C=C\C(F)F

| conformer | shape | ΔE (kcal/mol) |
| --- | --- | --- |
| 1 | C1-C2-C3-C4 -118°; C3-C4-C5-F6 123° | 0.00 |
| 2 | C1-C2-C3-C4 -111°; C3-C4-C5-F6 54° | 1.41 |
| 3 | C1-C2-C3-C4 -6°; C3-C4-C5-F6 158° | 2.82 |

## CC/C=C/C=O

| conformer | shape | ΔE (kcal/mol) |
| --- | --- | --- |
| 1 | C1-C2-C3-C4 0°; C3-C4-C5-O6 -180° | 0.00 |
| 2 | C1-C2-C3-C4 -119°; C3-C4-C5-O6 -180° | 0.18 |
| 3 | C1-C2-C3-C4 0°; C3-C4-C5-O6 0° | 2.13 |
| 4 | C1-C2-C3-C4 119°; C3-C4-C5-O6 -1° | 2.27 |

## CC/C=C\C=O

| conformer | shape | ΔE (kcal/mol) |
| --- | --- | --- |
| 1 | C1-C2-C3-C4 -116°; C3-C4-C5-O6 180° | 0.00 |
| 2 | C1-C2-C3-C4 93°; C3-C4-C5-O6 -16° | 1.02 |
| 3 | C1-C2-C3-C4 1°; C3-C4-C5-O6 -179° | 2.97 |